## Conformers of O=C(O)c1ncccc1Cc1ccccc1, computed (gas phase, atoms numbered as in the SMILES, hydrogens last, ±0.1 kcal/mol)

conformer	shape	relative energy (kcal/mol)
1	O1-C2-O3-H17 -180°; O1-C2-C4-N5 -180°; C8-C9-C10-C11 0°; C9-C10-C11-C12 -90°; hydrogen bond O3-H···N5 1.90 Å	0.00
2	O1-C2-O3-H17 -178°; O1-C2-C4-N5 176°; C8-C9-C10-C11 -79°; C9-C10-C11-C12 -79°; hydrogen bond O3-H···N5 1.89 Å	0.38
3	O1-C2-O3-H17 -179°; O1-C2-C4-N5 177°; C8-C9-C10-C11 94°; C9-C10-C11-C12 -69°; hydrogen bond O3-H···N5 1.89 Å	0.41